**Calculated conformers of CSC[C@H](CN)P(C)C (isolated molecules, atoms numbered as in the SMILES, hydrogens last, machine-learned potential, ±0.4 kJ/mol)**

conformer: shape, energy above the lowest (kJ/mol)
- 1: C1-S2-C3-C4 -176°; S2-C3-C4-C5 -52°; C3-C4-C5-N6 -52°; C4-C5-N6-H18 -50°; C3-C4-P7-C8 -61°, 0.0
- 2: C1-S2-C3-C4 -67°; S2-C3-C4-C5 -67°; C3-C4-C5-N6 165°; C4-C5-N6-H18 -176°; C3-C4-P7-C8 37°, 1.6
- 3: C1-S2-C3-C4 87°; S2-C3-C4-C5 52°; C3-C4-C5-N6 52°; C4-C5-N6-H18 -81°; C3-C4-P7-C8 -65°, 4.6
- 4: C1-S2-C3-C4 -176°; S2-C3-C4-C5 -77°; C3-C4-C5-N6 71°; C4-C5-N6-H18 -56°; C3-C4-P7-C8 -72°, 5.9
- 5: C1-S2-C3-C4 -67°; S2-C3-C4-C5 -57°; C3-C4-C5-N6 -176°; C4-C5-N6-H18 79°; C3-C4-P7-C8 -46°, 5.9